Bond dissociation enthalpies, calculated (gas phase, 298.15 K, some bonds left out, ±0.03 eV)

CC=CC=CC=O

| bond | radicals formed | bond dissociation enthalpy (eV) |
| --- | --- | --- |
| C-H | [CH2]C=CC=CC=O + [H] | 3.514 |
| C-H | CC=CC=C[C]=O + [H] | 3.915 |
| C-C | [CH]=CC=CC + [CH]=O | 4.311 |
| C-H | CC=[C]C=CC=O + [H] | 4.331 |
| C-H | CC=C[C]=CC=O + [H] | 4.453 |
| C-C | [CH3] + [CH]=CC=CC=O | 4.484 |
| C-H | C[C]=CC=CC=O + [H] | 4.721 |
| C-H | CC=CC=[C]C=O + [H] | 4.916 |
| C-C | [CH]=CC + [CH]=CC=O | 5.172 |

CN(CCC(=O)O)N=O

| bond | radicals formed | bond dissociation enthalpy (eV) |
| --- | --- | --- |
| N-N | C[N]CCC(=O)O + [N]=O | 2.011 |
| C-N | [CH3] + O=N[N]CCC(=O)O | 3.042 |
| C-N | C[N]N=O + [CH2]CC(=O)O | 3.044 |
| C-C | [CH2]N(C)N=O + [CH2]C(=O)O | 3.314 |
| C-H | [CH2]N(CCC(=O)O)N=O + [H] | 3.932 |
| C-H | CN([CH]CC(=O)O)N=O + [H] | 3.979 |
| C-C | [CH2]CN(C)N=O + O=[C]O | 4.087 |
| C-H | CN(C[CH]C(=O)O)N=O + [H] | 4.133 |
| C-O | CN(CC[C]=O)N=O + [OH] | 4.779 |
| O-H | CN(CCC([O])=O)N=O + [H] | 4.800 |

O=P(O)(O)OCC=CCCc1ccccc1

| bond | radicals formed | bond dissociation enthalpy (eV) |
| --- | --- | --- |
| C-C | [CH2]C=CCOP(=O)(O)O + [CH2]c1ccccc1 | 2.958 |
| C-O | [O]P(=O)(O)O + [CH2]C=CCCc1ccccc1 | 3.592 |
| C-H | O=P(O)(O)O[CH]C=CCCc1ccccc1 + [H] | 3.752 |
| C-H | O=P(O)(O)OCC=C[CH]Cc1ccccc1 + [H] | 3.802 |
| C-H | O=P(O)(O)OCC=CC[CH]c1ccccc1 + [H] | 3.876 |
| C-C | [CH2]OP(=O)(O)O + [CH]=CCCc1ccccc1 | 4.600 |
| C-C | [CH]=CCOP(=O)(O)O + [CH2]Cc1ccccc1 | 4.659 |
| C-C | [CH2]CC=CCOP(=O)(O)O + [c]1ccccc1 | 4.667 |
| C-H | O=P(O)(O)OCC=[C]CCc1ccccc1 + [H] | 4.724 |
| C-H | O=P(O)(O)OC[C]=CCCc1ccccc1 + [H] | 4.803 |
| C-H | O=P(O)(O)OCC=CCCc1[c]cccc1 + [H] | 4.878 |
| C-H | O=P(O)(O)OCC=CCCc1c[c]ccc1 + [H] | 4.887 |
| C-H | O=P(O)(O)OCC=CCCc1cc[c]cc1 + [H] | 4.902 |
| O-H | [O]P(=O)(O)OCC=CCCc1ccccc1 + [H] | 5.047 |
| O-P | O=[P](O)O + [O]CC=CCCc1ccccc1 | 5.091 |
| O-P | O=[P](O)OCC=CCCc1ccccc1 + [OH] | 5.443 |

CS(=O)(=O)c1cccc(C=CCC2CC2)c1

| bond | radicals formed | bond dissociation enthalpy (eV) |
| --- | --- | --- |
| C-S | [CH3] + O=[S](=O)c1cccc(C=CCC2CC2)c1 | 3.108 |
| C-H | CS(=O)(=O)c1cccc(C=C[CH]C2CC2)c1 + [H] | 3.439 |
| C-C | [CH2]C=Cc1cccc(S(C)(=O)=O)c1 + [CH]1CC1 | 3.461 |
| C-S | C[S](=O)=O + [c]1cccc(C=CCC2CC2)c1 | 3.610 |
| C-C | [CH]=Cc1cccc(S(C)(=O)=O)c1 + [CH2]C1CC1 | 4.279 |
| C-H | [CH2]S(=O)(=O)c1cccc(C=CCC2CC2)c1 + [H] | 4.522 |
| C-H | CS(=O)(=O)c1cccc([C]=CCC2CC2)c1 + [H] | 4.527 |
| C-H | CS(=O)(=O)c1cccc(C=CC[C]2CC2)c1 + [H] | 4.622 |
| C-H | CS(=O)(=O)c1cccc(C=[C]CC2CC2)c1 + [H] | 4.676 |
| C-H | CS(=O)(=O)c1cccc(C=CCC2[CH]C2)c1 + [H] | 4.724 |
| C-H | CS(=O)(=O)c1cc[c]c(C=CCC2CC2)c1 + [H] | 4.874 |
| C-H | CS(=O)(=O)c1c[c]cc(C=CCC2CC2)c1 + [H] | 4.903 |
| C-H | CS(=O)(=O)c1[c]c(C=CCC2CC2)ccc1 + [H] | 4.931 |
| C-H | CS(=O)(=O)c1[c]ccc(C=CCC2CC2)c1 + [H] | 4.976 |
| C-C | CS(=O)(=O)c1c[c]ccc1 + [CH]=CCC1CC1 | 5.103 |

C=CC(O)=CC(=O)Cc1ccc(C(F)(F)F)cc1

| bond | radicals formed | bond dissociation enthalpy (eV) |
| --- | --- | --- |
| C-C | C=CC(O)=C[C]=O + [CH2]c1ccc(C(F)(F)F)cc1 | 3.285 |
| C-H | C=CC(O)=CC(=O)[CH]c1ccc(C(F)(F)F)cc1 + [H] | 3.610 |
| C-C | [CH2]C(=O)C=C(O)C=C + FC(F)(F)c1cc[c]cc1 | 4.196 |
| O-H | C=CC([O])=CC(=O)Cc1ccc(C(F)(F)F)cc1 + [H] | 4.240 |
| C-H | C=[C]C(O)=CC(=O)Cc1ccc(C(F)(F)F)cc1 + [H] | 4.619 |
| C-C | [CH]=C(O)C=C + O=[C]Cc1ccc(C(F)(F)F)cc1 | 4.784 |
| C-O | C=C[C]=CC(=O)Cc1ccc(C(F)(F)F)cc1 + [OH] | 4.796 |
| C-C | C=CC(O)=CC(=O)Cc1cc[c]cc1 + F[C](F)F | 4.799 |
| C-H | C=CC(O)=CC(=O)Cc1[c]cc(C(F)(F)F)cc1 + [H] | 4.911 |
| C-H | [CH]=CC(O)=CC(=O)Cc1ccc(C(F)(F)F)cc1 + [H] | 4.913 |
| C-H | C=CC(O)=CC(=O)Cc1c[c]c(C(F)(F)F)cc1 + [H] | 4.945 |
| C-H | C=CC(O)=[C]C(=O)Cc1ccc(C(F)(F)F)cc1 + [H] | 5.056 |
| C-F | C=CC(O)=CC(=O)Cc1ccc([C](F)F)cc1 + [F] | 5.164 |

CPc1ccc(C#N)cc1

| bond | radicals formed | bond dissociation enthalpy (eV) |
| --- | --- | --- |
| C-P | [CH3] + N#Cc1ccc([PH])cc1 | 2.978 |
| P-H | C[P]c1ccc(C#N)cc1 + [H] | 3.305 |
| C-P | C[PH] + N#Cc1cc[c]cc1 | 3.659 |
| C-H | [CH2]Pc1ccc(C#N)cc1 + [H] | 4.266 |
| C-H | CPc1[c]cc(C#N)cc1 + [H] | 4.874 |
| C-H | CPc1c[c]c(C#N)cc1 + [H] | 4.952 |
| C-C | CPc1cc[c]cc1 + [C]#N | 5.788 |

O=S(=O)(NC1CC1CNc1cnno1)c1ccncc1

| bond | radicals formed | bond dissociation enthalpy (eV) |
| --- | --- | --- |
| C-N | [CH2]C1CC1NS(=O)(=O)c1ccncc1 + [NH]c1cnno1 | 3.195 |
| N-S | O=[S](=O)c1ccncc1 + [NH]C1CC1CNc1cnno1 | 3.253 |
| C-S | O=[S](=O)NC1CC1CNc1cnno1 + [c]1ccncc1 | 3.652 |
| N-H | O=S(=O)(NC1CC1C[N]c1cnno1)c1ccncc1 + [H] | 3.939 |
| C-H | O=S(=O)(NC1CC1[CH]Nc1cnno1)c1ccncc1 + [H] | 3.973 |
| N-H | O=S(=O)([N]C1CC1CNc1cnno1)c1ccncc1 + [H] | 4.187 |
| C-C | O=S(=O)(NC1[CH]C1)c1ccncc1 + [CH2]Nc1cnno1 | 4.189 |
| C-H | O=S(=O)(N[C]1CC1CNc1cnno1)c1ccncc1 + [H] | 4.434 |
| C-N | [NH]S(=O)(=O)c1ccncc1 + [CH]1CC1CNc1cnno1 | 4.465 |
| C-H | O=S(=O)(NC1CC1CNc1cnno1)c1c[c]ncc1 + [H] | 4.690 |
| C-H | O=S(=O)(NC1C[C]1CNc1cnno1)c1ccncc1 + [H] | 4.695 |
| C-H | O=S(=O)(NC1[CH]C1CNc1cnno1)c1ccncc1 + [H] | 4.759 |
| C-H | O=S(=O)(NC1CC1CNc1cnno1)c1[c]cncc1 + [H] | 4.925 |
| C-H | O=S(=O)(NC1CC1CNc1[c]nno1)c1ccncc1 + [H] | 5.311 |

CC(C)c1cccc(C(C)(C)C)c1Cl

| bond | radicals formed | bond dissociation enthalpy (eV) |
| --- | --- | --- |
| C-C | [CH3] + C[CH]c1cccc(C(C)(C)C)c1Cl | 3.312 |
| C-C | C[C](C)c1cccc(C(C)C)c1Cl + [CH3] | 3.316 |
| C-Cl | CC(C)c1[c]c(C(C)(C)C)ccc1 + [Cl] | 3.902 |
| C-H | C[C](C)c1cccc(C(C)(C)C)c1Cl + [H] | 3.980 |
| C-C | CC(C)c1ccc[c]c1Cl + C[C](C)C | 4.119 |
| C-H | [CH2]C(C)(C)c1cccc(C(C)C)c1Cl + [H] | 4.356 |
| C-C | C[CH]C + CC(C)(C)c1ccc[c]c1Cl | 4.356 |
| C-H | [CH2]C(C)c1cccc(C(C)(C)C)c1Cl + [H] | 4.390 |
| C-H | CC(C)c1cc[c]c(C(C)(C)C)c1Cl + [H] | 4.776 |
| C-H | CC(C)c1[c]ccc(C(C)(C)C)c1Cl + [H] | 4.845 |
| C-H | CC(C)c1c[c]cc(C(C)(C)C)c1Cl + [H] | 4.886 |